**Computed conformers (isolated molecules, atoms numbered as in the SMILES, hydrogens last, from a machine-learned potential, ±0.1 kcal/mol)**

**O=[N+]([O-])c1cc(O)cc(Oc2ccnnc2)c1**

conformer: shape | relative energy (kcal/mol)
1: O1-N2-C4-C5 -1°; C5-C6-O7-H19 0°; C8-C9-O10-C11 129°; C9-O10-C11-C12 -19° | 0.00
2: O1-N2-C4-C5 -179°; C5-C6-O7-H19 -1°; C8-C9-O10-C11 56°; C9-O10-C11-C12 20° | 0.14
3: O1-N2-C4-C5 179°; C5-C6-O7-H19 1°; C8-C9-O10-C11 133°; C9-O10-C11-C12 154° | 0.38
4: O1-N2-C4-C5 0°; C5-C6-O7-H19 0°; C8-C9-O10-C11 46°; C9-O10-C11-C12 -152° | 0.41
5: O1-N2-C4-C5 0°; C5-C6-O7-H19 1°; C8-C9-O10-C11 69°; C9-O10-C11-C12 -168° | 0.47

**O=[N+]([O-])c1cc(O)ccc1/N=C/c1cccnc1**

1: O1-N2-C4-C5 34°; C5-C6-O7-H20 -1°; C9-C10-N11-C12 53°; N11-C12-C13-C14 180° | 0.00
2: O1-N2-C4-C5 141°; C5-C6-O7-H20 179°; C9-C10-N11-C12 -51°; N11-C12-C13-C14 -179° | 0.44
3: O1-N2-C4-C5 140°; C5-C6-O7-H20 -180°; C9-C10-N11-C12 -102°; N11-C12-C13-C14 0° | 0.65

**O=[N+]([O-])c1cc(O)cs1**

1: O1-N2-C4-C5 0°; C5-C6-O7-H11 -180° | 0.00
2: O1-N2-C4-C5 -179°; C5-C6-O7-H11 0° | 0.28

**O=[N+]([O-])c1cc(O[C@@H](Br)C2SCCS2)ccc1CCO**

1: O1-N2-C4-C5 143°; C5-C6-O7-C8 -7°; C6-O7-C8-Br9 80°; O7-C8-C10-S11 177°; C16-C17-C18-C19 -78°; hydrogen bond O20-H···O1 2.02 Å | 0.00
2: O1-N2-C4-C5 -36°; C5-C6-O7-C8 68°; C6-O7-C8-Br9 82°; O7-C8-C10-S11 65°; C16-C17-C18-C19 -78°; hydrogen bond O20-H···O3 2.02 Å | 0.68
3: O1-N2-C4-C5 -148°; C5-C6-O7-C8 -3°; C6-O7-C8-Br9 75°; O7-C8-C10-S11 174°; C16-C17-C18-C19 87° | 1.10
4: O1-N2-C4-C5 33°; C5-C6-O7-C8 -3°; C6-O7-C8-Br9 76°; O7-C8-C10-S11 65°; C16-C17-C18-C19 86° | 1.22
5: O1-N2-C4-C5 -32°; C5-C6-O7-C8 169°; C6-O7-C8-Br9 82°; O7-C8-C10-S11 177°; C16-C17-C18-C19 107° | 1.32

**O=[N+]([O-])c1cc(O[C@@H](SC2CCCCCC2)C2CCCC2)co1**

1: O1-N2-C4-C5 0°; C5-C6-O7-C8 175°; C6-O7-C8-S9 70°; O7-C8-S9-C10 74°; C8-S9-C10-C11 -62° | 0.00
2: O1-N2-C4-C5 0°; C5-C6-O7-C8 -163°; C6-O7-C8-S9 -66°; O7-C8-S9-C10 -60°; C8-S9-C10-C11 -45° | 0.37
3: O1-N2-C4-C5 179°; C5-C6-O7-C8 -153°; C6-O7-C8-S9 106°; O7-C8-S9-C10 -57°; C8-S9-C10-C11 -71° | 0.81
4: O1-N2-C4-C5 1°; C5-C6-O7-C8 15°; C6-O7-C8-S9 65°; O7-C8-S9-C10 57°; C8-S9-C10-C11 -142° | 0.95
5: O1-N2-C4-C5 -2°; C5-C6-O7-C8 37°; C6-O7-C8-S9 -73°; O7-C8-S9-C10 -62°; C8-S9-C10-C11 82° | 1.09

**O=[N+]([O-])c1cc(S(=O)(=O)N[C@@H]2CCC[C@H]2OC(F)(F)F)co1**

1: O1-N2-C4-C5 179°; C5-C6-S7-O8 176°; C6-S7-N10-C11 -72°; S7-N10-C11-C12 -129°; C14-C15-O16-C17 -90° | 0.00
2: O1-N2-C4-C5 1°; C5-C6-S7-O8 31°; C6-S7-N10-C11 61°; S7-N10-C11-C12 -168°; C14-C15-O16-C17 -147° | 0.37
3: O1-N2-C4-C5 179°; C5-C6-S7-O8 174°; C6-S7-N10-C11 -57°; S7-N10-C11-C12 -70°; C14-C15-O16-C17 -155° | 1.22
4: O1-N2-C4-C5 -1°; C5-C6-S7-O8 176°; C6-S7-N10-C11 -90°; S7-N10-C11-C12 -86°; C14-C15-O16-C17 -155° | 1.37